Geometry and vibrations, computed (isolated molecules, Å, at the energy minimum):

C=C(C)CSSCC(C)C, C8H16S2:

26
C=C(C)CSSCC(C)C
C -1.734 0.538 -1.605
C -0.658 0.170 -2.303
C 0.413 1.135 -2.714
C -0.457 -1.261 -2.687
S 0.914 -2.073 -1.786
S 0.245 -2.088 0.127
C 0.926 -0.543 0.810
C 0.482 -0.367 2.259
C 1.253 0.791 2.882
C -1.020 -0.126 2.360
H -2.487 -0.182 -1.315
H -1.885 1.568 -1.310
H 1.384 0.813 -2.333
H 0.494 1.178 -3.802
H 0.205 2.136 -2.344
H -1.357 -1.848 -2.524
H -0.158 -1.353 -3.734
H 2.011 -0.601 0.740
H 0.572 0.290 0.202
H 0.730 -1.282 2.806
H 1.050 1.717 2.340
H 0.955 0.939 3.920
H 2.327 0.614 2.857
H -1.291 0.782 1.818
H -1.319 0.000 3.400
H -1.593 -0.950 1.937

Frequencies (harmonic, cm-1): 23, 46, 49, 83, 118, 138, 178, 195, 220, 224, 253, 276, 336, 383, 402, 417, 424, 508, 543, 656, 767, 770, 830, 832, 884, 901, 916, 935, 974, 978, 997, 1030, 1067, 1084, 1143, 1174, 1202, 1239, 1249, 1263, 1325, 1363, 1376, 1406, 1413, 1423, 1443, 1464, 1476, 1488, 1493, 1499, 1504, 1510, 1515, 1700, 3022, 3028, 3029, 3030, 3040, 3054, 3091, 3100, 3104, 3113, 3116, 3119, 3120, 3128, 3142, 3232
Zero-point energy: 589.6 kJ/mol
Entropy at 298.15 K (vibrations below 60 cm^-1 counted as 60): 486.4 J/(mol K)
Rotational constants (GHz): 1.282, 0.612, 0.515

C=C(C)CSSCC(F)(F)F, C6H9F3S2:

20
C=C(C)CSSCC(F)(F)F
C 0.536 2.210 0.203
C 0.159 1.287 1.092
C -1.274 1.057 1.466
C 1.175 0.405 1.744
S 1.079 -1.335 1.189
S 1.688 -1.205 -0.741
C 0.156 -0.935 -1.665
C -0.588 -2.204 -1.995
F 0.143 -3.031 -2.747
F -0.966 -2.875 -0.907
F -1.699 -1.913 -2.690
H 1.578 2.353 -0.049
H -0.190 2.848 -0.284
H -1.565 0.024 1.264
H -1.423 1.225 2.534
H -1.937 1.722 0.917
H 1.005 0.333 2.821
H 2.188 0.761 1.571
H 0.435 -0.462 -2.606
H -0.500 -0.266 -1.116

Frequencies (harmonic, cm-1): 30, 48, 57, 82, 84, 158, 184, 186, 228, 274, 358, 373, 387, 417, 510, 524, 538, 540, 647, 658, 766, 770, 829, 856, 885, 901, 922, 997, 1031, 1068, 1105, 1158, 1175, 1250, 1273, 1305, 1324, 1344, 1415, 1444, 1447, 1465, 1488, 1505, 1699, 3029, 3041, 3083, 3090, 3121, 3130, 3143, 3159, 3234
Zero-point energy: 381.2 kJ/mol
Entropy at 298.15 K (vibrations below 60 cm^-1 counted as 60): 476.5 J/(mol K)
Rotational constants (GHz): 1.267, 0.509, 0.458